**Reaction enthalpies from bond strengths, calculated (isolated molecules, 298.15 K, bond dissociation enthalpies in kJ/mol, ±1.9 kJ/mol)**

CC(=O)NC=CS + methane, C → CC(=O)NC(C)=CS + hydrogen, [H][H]
Broken: C-H in CC(=O)NC=CS 462.5, C-H in methane, C 438.0
Formed: C-C in CC(=O)NC(C)=CS 419.9, H-H in hydrogen, [H][H] 435.4
ΔH = 900.5 - 855.3 = 45.2 kJ/mol